## Calculated conformers (gas phase, atoms numbered as in the SMILES, hydrogens last, from a machine-learned potential, ±0.1 kcal/mol)

### C[C@@H]1C[C@H](C(C)(C)C)[C@@H](S(C)(=O)=O)[C@@H]1Cl

| conformer | shape | ΔE (kcal/mol) |
| --- | --- | --- |
| 1 | C3-C4-C5-C6 175°; C4-C9-S10-C11 -169° | 0.00 |
| 2 | C3-C4-C5-C6 -64°; C4-C9-S10-C11 63° | 2.75 |

### C[C@@]1(OC(F)(F)F)C[C@@H](C(F)F)SC(Cl)(Cl)O1

| conformer | shape | ΔE (kcal/mol) |
| --- | --- | --- |
| 1 | C1-C2-O3-C4 -42°; C2-O3-C4-F5 78°; C8-C9-C10-F11 -62°; C1 on C2 equatorial; O3 on C2 axial; C10 on C9 equatorial; Cl15 on C14 equatorial; Cl16 on C14 axial | 0.00 |
| 2 | C1-C2-O3-C4 -45°; C2-O3-C4-F5 76°; C8-C9-C10-F11 54° | 1.82 |
| 3 | C1-C2-O3-C4 44°; C2-O3-C4-F5 167°; C8-C9-C10-F11 -55° | 2.52 |
| 4 | C1-C2-O3-C4 82°; C2-O3-C4-F5 76°; C8-C9-C10-F11 57° | 2.77 |
| 5 | C1-C2-O3-C4 81°; C2-O3-C4-F5 -45°; C8-C9-C10-F11 177° | 3.55 |

### NCc1ccc(N)o1

| conformer | shape | ΔE (kcal/mol) |
| --- | --- | --- |
| 1 | H9-N1-C2-C3 61°; N1-C2-C3-C4 113°; C5-C6-N7-H15 19° | 0.00 |
| 2 | H9-N1-C2-C3 -66°; N1-C2-C3-C4 -15°; C5-C6-N7-H15 -22° | 1.40 |

### FC(F)(F)O/C=C/[C@@H]1C[C@@H]1[C@@H]1CO1

| conformer | shape | ΔE (kcal/mol) |
| --- | --- | --- |
| 1 | F1-C2-O5-C6 60°; C2-O5-C6-C7 155°; C6-C7-C8-C9 -147°; C9-C10-C11-C12 54° | 0.00 |
| 2 | F1-C2-O5-C6 179°; C2-O5-C6-C7 156°; C6-C7-C8-C9 -17°; C9-C10-C11-C12 63° | 1.72 |
| 3 | F1-C2-O5-C6 62°; C2-O5-C6-C7 -158°; C6-C7-C8-C9 -1°; C9-C10-C11-C12 63° | 1.77 |
| 4 | F1-C2-O5-C6 180°; C2-O5-C6-C7 160°; C6-C7-C8-C9 -29°; C9-C10-C11-C12 167° | 2.08 |
| 5 | F1-C2-O5-C6 -59°; C2-O5-C6-C7 160°; C6-C7-C8-C9 117°; C9-C10-C11-C12 173° | 2.69 |

### FC(F)(F)O/C=C/[C@@H]1C[C@@H]1[C@H]1CO1

| conformer | shape | ΔE (kcal/mol) |
| --- | --- | --- |
| 1 | F1-C2-O5-C6 62°; C2-O5-C6-C7 180°; C6-C7-C8-C9 115°; C9-C10-C11-C12 131° | 0.00 |
| 2 | F1-C2-O5-C6 59°; C2-O5-C6-C7 134°; C6-C7-C8-C9 -151°; C9-C10-C11-C12 -112° | 0.12 |
| 3 | F1-C2-O5-C6 179°; C2-O5-C6-C7 164°; C6-C7-C8-C9 -31°; C9-C10-C11-C12 125° | 0.26 |
| 4 | F1-C2-O5-C6 59°; C2-O5-C6-C7 -150°; C6-C7-C8-C9 -28°; C9-C10-C11-C12 -4° | 1.04 |
| 5 | F1-C2-O5-C6 61°; C2-O5-C6-C7 0°; C6-C7-C8-C9 116°; C9-C10-C11-C12 129° | 1.29 |

### CC[C@@H]1CC[C@@H](N)[C@@H](S(C)(=O)=O)C1

| conformer | shape | ΔE (kcal/mol) |
| --- | --- | --- |
| 1 | C1-C2-C3-C4 -173°; C5-C6-N7-H25 -72°; C6-C8-S9-C10 -90°; C2 on C3 equatorial; N7 on C6 equatorial; S9 on C8 axial | 0.00 |
| 2 | C1-C2-C3-C4 -63°; C5-C6-N7-H25 -72°; C6-C8-S9-C10 -90°; C2 on C3 equatorial; N7 on C6 equatorial; S9 on C8 axial | 0.04 |
| 3 | C1-C2-C3-C4 63°; C5-C6-N7-H25 -72°; C6-C8-S9-C10 -91°; C2 on C3 equatorial; N7 on C6 equatorial; S9 on C8 axial | 0.92 |
| 4 | C1-C2-C3-C4 180°; C5-C6-N7-H25 -79°; C6-C8-S9-C10 77°; C2 on C3 axial; N7 on C6 axial; S9 on C8 equatorial | 1.77 |
| 5 | C1-C2-C3-C4 -65°; C5-C6-N7-H25 49°; C6-C8-S9-C10 -58°; C2 on C3 axial; N7 on C6 axial; S9 on C8 equatorial; hydrogen bond N7-H···O11 2.17 Å | 2.29 |